## Electron affinities of radicals (calculated, gas phase, 298.15 K, ±0.02 eV)

radical: anion, electron affinity (eV)
C=C[C](C(=O)O)S(C)=O: C=C[C-](C(=O)O)S(C)=O, 2.657
C=CC(C([O])=O)S(C)=O: C=CC(C(=O)[O-])S(C)=O, 4.162
[CH2]S(=O)C(C=C)C(=O)O: C=CC(C(=O)O)S([CH2-])=O, 2.672
O=C([N]CO)C(CBr)[N+](=O)[O-]: O=C([N-]CO)C(CBr)[N+](=O)[O-], 4.020
[O]CNC(=O)C(CBr)[N+](=O)[O-]: O=C(NC[O-])C(CBr)[N+](=O)[O-], 3.261